Bonds broken and formed (calculated, isolated molecules, 298.15 K, bond dissociation enthalpies in kcal/mol, from a machine-learned potential, ±0.6 kcal/mol)

Cc1ccc(CN(C=O)CS)cc1 + hydrogen, [H][H] -> Cc1ccc(C)cc1 + O=CNCS; broken C-N in Cc1ccc(CN(C=O)CS)cc1 82.0, H-H in hydrogen, [H][H] 104.1; formed C-H in Cc1ccc(C)cc1 89.2, N-H in O=CNCS 108.4; ΔH 186.1 - 197.6 = -11.5 kcal/mol

N#Cc1ccc(CN(C=O)CBr)cc1 + hydrogen, [H][H] -> CN(C=O)CBr + benzonitrile, N#Cc1ccccc1; broken C-C in N#Cc1ccc(CN(C=O)CBr)cc1 98.4, H-H in hydrogen, [H][H] 104.1; formed C-H in CN(C=O)CBr 95.6, C-H in benzonitrile, N#Cc1ccccc1 113.2; ΔH 202.5 - 208.8 = -6.3 kcal/mol

Nc1ccc(CN(C=O)CC(=O)O)cc1 + hydrogen chloride, Cl -> Nc1ccc(CN(C=O)CC(=O)O)c(Cl)c1 + hydrogen, [H][H]; broken C-H in Nc1ccc(CN(C=O)CC(=O)O)cc1 112.7, Cl-H in hydrogen chloride, Cl 103.0; formed C-Cl in Nc1ccc(CN(C=O)CC(=O)O)c(Cl)c1 97.4, H-H in hydrogen, [H][H] 104.1; ΔH 215.7 - 201.5 = 14.2 kcal/mol